Computed electron affinities of radicals (isolated molecules, 298.15 K, ±2 kJ/mol)

radical,anion,electron affinity (kJ/mol)
CCC=CC(=O)[CH]CO,CCC=CC(=O)[CH-]CO,218.4
CCC=CC(=O)CC[O],CCC=CC(=O)CC[O-],227.7